## Geometry of CS[C@H](NOC(F)(F)F)C(=O)O, C4H6F3NO3S (computed, gas phase, Å, at the energy minimum)

18
C4H6F3NO3S
C -0.52 0.98 -2.44
S -1.75 0.40 -1.25
C -0.66 0.22 0.17
N 0.17 -0.96 -0.05
O 1.05 -1.06 1.10
C 2.33 -0.94 0.67
F 2.68 -1.92 -0.16
F 3.09 -1.00 1.75
F 2.55 0.21 0.05
C -1.53 0.08 1.40
O -1.97 -0.97 1.78
O -1.76 1.26 1.99
H -0.16 1.97 -2.16
H 0.30 0.27 -2.51
H -1.03 1.05 -3.40
H -0.02 1.09 0.26
H -0.42 -1.78 0.06
H -2.35 1.09 2.74

Rotational constants (GHz): 1.114, 0.531, 0.421